**Enthalpies of isomers (calculated, gas phase, 298.15 K, ±0.3 kcal/mol)**

C5H11F:

isomer: enthalpy above the lowest of these (kcal/mol)
CC(C)[C@H](C)F: 0.0
CCCCCF: 6.0

C10H10ClNO2:

CCC(=O)O/N=C\c1ccc(Cl)cc1: 2.2
CCC(=O)O/N=C/c1ccc(Cl)cc1: 0.0